**Isomers, computed (gas phase, 298.15 K)**

C9H11NOSi (±0.01 eV)

| isomer | relative enthalpy (eV) |
| --- | --- |
| O=C(/C=C\c1ccncc1)C[SiH3] | 0.187 |
| O=C(/C=C/c1ccncc1)C[SiH3] | 0.000 |

C8H17N2P (±0.02 eV)

| isomer | relative enthalpy (eV) |
| --- | --- |
| C=C[C@H](CN)N/C=C/P(C)C | 1.078 |
| CC(C)C[C@](N)(C#N)P(C)C | 0.000 |
| C=C[C@H](N/C=C\CN)P(C)C | 1.301 |

C9H11N3 (±0.02 eV)

| isomer | relative enthalpy (eV) |
| --- | --- |
| CN(C)c1cc(N)cc(C#N)c1 | 0.000 |
| CC(C)(C)c1cnc(C#N)cn1 | 0.017 |

C11H8N4O2S (±0.012 eV)

| isomer | relative enthalpy (eV) |
| --- | --- |
| C=COC(=O)c1ccnc(/C=N\c2ncsn2)c1 | 0.229 |
| C=COC(=O)c1ccnc(/C=N/c2ncsn2)c1 | 0.000 |

C11H18 (±0.02 eV)

| isomer | relative enthalpy (eV) |
| --- | --- |
| C1C[C@H]2CCC[C@]23CC[C@@H]3C1 | 0.000 |
| C#C[C@H]1CCC[C@@H]1C(C)(C)C | 1.109 |
| C#C[C@@H]1CC[C@@H](C(C)C)CC1 | 0.967 |

C14H25NO2 (±0.012 eV)

| isomer | relative enthalpy (eV) |
| --- | --- |
| COC(=O)[C@H]1C[C@H]2C[C@H](N)C[C@@]2(C(C)(C)C)C1 | 0.005 |
| COC(=O)[C@H]1C[C@H]2C[C@@H](N)C[C@@]2(C(C)(C)C)C1 | 0.083 |
| COC(=O)[C@H]1C[C@@H]2C[C@H](N)C[C@]2(C(C)(C)C)C1 | 0.000 |
| COC(=O)[C@H]1C[C@@H]2C[C@H](N)C[C@@]2(C(C)(C)C)C1 | 0.894 |

C8H12OS (±0.009 eV)

| isomer | relative enthalpy (eV) |
| --- | --- |
| CS[C@H]1C=CCC[C@@H]1C=O | 0.000 |
| CS[C@H]1C=CCC[C@H]1C=O | 0.025 |

C12H11F3O2 (±0.012 eV)

| isomer | relative enthalpy (eV) |
| --- | --- |
| Cc1ccc([C@H]2COC(=O)[C@@H]2C(F)(F)F)cc1 | 0.000 |
| Cc1ccc([C@H]2COC(=O)[C@H]2C(F)(F)F)cc1 | 0.088 |